## Vibrations (computed, isolated molecules, harmonic)

### C=C[C@@H]1COC(=O)[C@@H]1C(=C)C, C9H12O2

Frequencies (harmonic, cm-1): 71, 82, 91, 151, 177, 199, 211, 289, 314, 330, 416, 455, 482, 540, 644, 684, 690, 702, 754, 859, 896, 920, 927, 947, 986, 990, 1033, 1034, 1055, 1072, 1083, 1103, 1176, 1205, 1238, 1245, 1278, 1302, 1323, 1330, 1374, 1402, 1416, 1460, 1470, 1489, 1505, 1524, 1694, 1702, 1851, 3032, 3050, 3058, 3094, 3095, 3130, 3138, 3143, 3144, 3153, 3232, 3240
Zero-point energy: 5.249 eV
Entropy at 298.15 K (vibrations below 60 cm^-1 counted as 60): 427.6 J/(mol K)
Rotational constants (GHz): 1.444, 1.024, 0.729

### C=C[C@@H]1COC(=O)[C@H]1C(=O)OC, C8H10O4

Frequencies (harmonic, cm-1): 40, 57, 66, 106, 150, 154, 190, 210, 244, 293, 343, 388, 419, 516, 537, 644, 682, 702, 713, 787, 911, 934, 951, 954, 988, 1017, 1043, 1072, 1092, 1132, 1162, 1179, 1186, 1213, 1227, 1245, 1264, 1320, 1325, 1337, 1393, 1410, 1472, 1481, 1497, 1507, 1529, 1697, 1797, 1853, 3051, 3068, 3070, 3081, 3136, 3144, 3152, 3155, 3187, 3245
Zero-point energy: 4.756 eV
Entropy at 298.15 K (vibrations below 60 cm^-1 counted as 60): 454.6 J/(mol K)
Rotational constants (GHz): 1.160, 0.829, 0.539

### C=C[C@@H]1COC(=O)[C@@H]1[C@@H]1CO1, C8H10O3

Frequencies (harmonic, cm-1): 66, 77, 82, 156, 197, 210, 291, 315, 395, 427, 472, 514, 647, 682, 722, 735, 795, 866, 893, 916, 950, 960, 994, 1035, 1048, 1068, 1090, 1106, 1120, 1172, 1185, 1192, 1208, 1244, 1265, 1292, 1309, 1328, 1336, 1360, 1411, 1437, 1471, 1522, 1538, 1695, 1839, 3057, 3075, 3093, 3127, 3135, 3144, 3147, 3154, 3232, 3240
Zero-point energy: 4.652 eV
Entropy at 298.15 K (vibrations below 60 cm^-1 counted as 60): 413.8 J/(mol K)
Rotational constants (GHz): 1.647, 1.000, 0.755

### C=C[C@@H]1COC(=O)[C@@H]1[C@H]1CO1, C8H10O3

Frequencies (harmonic, cm-1): 45, 65, 85, 155, 172, 183, 290, 331, 351, 383, 450, 552, 599, 678, 750, 777, 829, 852, 874, 924, 946, 950, 978, 1014, 1028, 1056, 1078, 1096, 1148, 1160, 1169, 1192, 1212, 1234, 1249, 1283, 1299, 1309, 1325, 1349, 1398, 1468, 1472, 1528, 1539, 1697, 1847, 3039, 3059, 3100, 3120, 3136, 3141, 3149, 3152, 3217, 3241
Zero-point energy: 4.632 eV
Entropy at 298.15 K (vibrations below 60 cm^-1 counted as 60): 419.8 J/(mol K)
Rotational constants (GHz): 1.315, 1.127, 0.706